Reaction enthalpies from bond strengths, computed (gas phase, 298.15 K, bond dissociation enthalpies in kcal/mol, ±0.6 kcal/mol):

(4-pyridyl)cyclopentane, c1cc(C2CCCC2)ccn1 + chloromethane, CCl -> methane, C + ClC1CCC(c2ccncc2)C1: ΔH -8.0 kcal/mol
  broken: H-C in (4-pyridyl)cyclopentane, c1cc(C2CCCC2)ccn1 96.2, C-Cl in chloromethane, CCl 83.6
  formed: H-C in methane, C 104.7, C-Cl in ClC1CCC(c2ccncc2)C1 83.1

c1ccc(C2CCC(c3ccco3)C2)cc1 + chloromethane, CCl -> methane, C + ClC1(c2ccccc2)CCC(c2ccco2)C1: ΔH -7.9 kcal/mol
  broken: H-C in c1ccc(C2CCC(c3ccco3)C2)cc1 83.4, C-Cl in chloromethane, CCl 83.6
  formed: H-C in methane, C 104.7, C-Cl in ClC1(c2ccccc2)CCC(c2ccco2)C1 70.2

phenylcyclopentane, c1ccc(C2CCCC2)cc1 + water, O -> OC1(c2ccccc2)CCCC1 + hydrogen, [H][H]: ΔH 17.0 kcal/mol
  broken: C-H in phenylcyclopentane, c1ccc(C2CCCC2)cc1 83.0, O-H in water, O 118.6
  formed: C-O in OC1(c2ccccc2)CCCC1 80.5, H-H in hydrogen, [H][H] 104.1